**Effects of one substituent, computed (gas phase, 298.15 K, from a machine-learned potential, ±2 kJ/mol)**

Bond dissociation enthalpy:

| substituent | molecule | product | bond dissociation enthalpy (kJ/mol) |
| --- | --- | --- | --- |
| 4-nitrophenyl | O=C(O)CCC=C=Cc1ccc([N+](=O)[O-])cc1 | O=C(O)CC[C]=C=Cc1ccc([N+](=O)[O-])cc1 + [H] | 341 |
| isopropenyl | C=C(C)C=C=CCCC(=O)O | C=C(C)C=C=[C]CCC(=O)O + [H] | 349 |
| acetyl | CC(=O)C=C=CCCC(=O)O | CC(=O)C=C=[C]CCC(=O)O + [H] | 364 |
| dihydroxyboryl | O=C(O)CCC=C=CB(O)O | O=C(O)CC[C]=C=CB(O)O + [H] | 367 |
| H | C=C=CCCC(=O)O | C=C=[C]CCC(=O)O + [H] | 370 |

| substituent | molecule | product | bond dissociation enthalpy (kJ/mol) |
| --- | --- | --- | --- |
| cyclopropyl | CCc1cccc2ccc(C3CC3)cc12 | CCc1cccc2c[c]c(C3CC3)cc12 + [H] | 469 |
| acetyl | CCc1cccc2ccc(C(C)=O)cc12 | CCc1cccc2c[c]c(C(C)=O)cc12 + [H] | 470 |
| aminomethyl | CCc1cccc2ccc(CN)cc12 | CCc1cccc2c[c]c(CN)cc12 + [H] | 471 |
| mercapto | CCc1cccc2ccc(S)cc12 | CCc1cccc2c[c]c(S)cc12 + [H] | 473 |
| chloro | CCc1cccc2ccc(Cl)cc12 | CCc1cccc2c[c]c(Cl)cc12 + [H] | 479 |

Deprotonation enthalpy:

| substituent | molecule | product | deprotonation enthalpy (kJ/mol) |
| --- | --- | --- | --- |
| acetyl | CC(=O)C(=O)CCC(=O)C#N | CC(=O)C(=O)[CH-]CC(=O)C#N | 1410 |
| 2-thienyl | N#CC(=O)CCC(=O)c1cccs1 | N#CC(=O)C[CH-]C(=O)c1cccs1 | 1437 |
| H | N#CC(=O)CCC=O | N#CC(=O)C[CH-]C=O | 1447 |
| methyl | CC(=O)CCC(=O)C#N | CC(=O)[CH-]CC(=O)C#N | 1457 |
| hydroxy | N#CC(=O)CCC(=O)O | N#CC(=O)C[CH-]C(=O)O | 1474 |